## Proton affinities of O=C(Cc1ccco1)OCOC(F)(F)F, calculated (isolated molecules, 298.15 K, ±0.6 kcal/mol)

ion formed                    atom  proton affinity (kcal/mol)
[OH+]=C(Cc1ccco1)OCOC(F)(F)F  O     198.2
O=C(Cc1ccco1)[OH+]COC(F)(F)F  O     182.6